**Calculated geometry of CC[C@@H]1C=C1[Si](C)(C)C, C8H16Si (isolated molecules, Å, at the energy minimum)**

Rotational constants (GHz): 1.910, 0.854, 0.747

25
CC[C@@H]1C=C1[Si](C)(C)C C8H16Si
C -1.92 -1.40 -1.76
C -1.37 -2.21 -0.59
C 0.11 -1.97 -0.39
C 0.74 -1.98 0.95
C 0.60 -0.78 0.45
Si 0.72 1.06 0.54
C 1.93 1.53 1.88
C 1.28 1.69 -1.11
C -0.98 1.73 0.94
H -1.79 -0.33 -1.59
H -2.98 -1.59 -1.92
H -1.39 -1.65 -2.68
H -1.56 -3.27 -0.76
H -1.90 -1.93 0.33
H 0.71 -2.26 -1.25
H 1.07 -2.58 1.78
H 1.99 2.61 1.98
H 1.62 1.12 2.85
H 2.92 1.15 1.66
H 0.58 1.41 -1.90
H 2.26 1.29 -1.38
H 1.36 2.78 -1.11
H -1.71 1.42 0.19
H -0.97 2.82 0.97
H -1.33 1.36 1.91